## Computed effects of one substituent (gas phase)

### Length of the C-C bond

substituent	molecule	length of the C-C bond (Å)
nitro	O=C(NC[N+](=O)[O-])c1cccc(C(F)(F)F)c1	1.491
carbamoyl	NC(=O)CNC(=O)c1cccc(C(F)(F)F)c1	1.495
bromo	O=C(NCBr)c1cccc(C(F)(F)F)c1	1.495
acetamido	CC(=O)NCNC(=O)c1cccc(C(F)(F)F)c1	1.496
H	CNC(=O)c1cccc(C(F)(F)F)c1	1.499
methoxy	COCNC(=O)c1cccc(C(F)(F)F)c1	1.499
isopropyl	CC(C)CNC(=O)c1cccc(C(F)(F)F)c1	1.499
cyclopropyl	O=C(NCC1CC1)c1cccc(C(F)(F)F)c1	1.500

substituent	molecule	length of the C-C bond (Å)
isopropyl	CC(=O)OCOC(=O)CC(C)C	1.501
methylthio	CSCC(=O)OCOC(C)=O	1.501
hydroxymethyl	CC(=O)OCOC(=O)CCO	1.501
cyclobutyl	CC(=O)OCOC(=O)CC1CCC1	1.502
carboxy	CC(=O)OCOC(=O)CC(=O)O	1.504
aminomethyl	CC(=O)OCOC(=O)CCN	1.505
diazomethyl	CC(=O)OCOC(=O)CC=[N+]=[N-]	1.514
nitrooxy	CC(=O)OCOC(=O)CO[N+](=O)[O-]	1.514

### Length of the N:N bond

substituent	molecule	length of the N:N bond (Å)
methoxycarbonyl	COC(=O)c1ccc(O)nn1	1.331
nitro	O=[N+]([O-])c1ccc(O)nn1	1.332
tert-butyl	CC(C)(C)c1ccc(O)nn1	1.334
phenyl	Oc1ccc(-c2ccccc2)nn1	1.335
acetamido	CC(=O)Nc1ccc(O)nn1	1.335
aminomethyl	NCc1ccc(O)nn1	1.341
amino	Nc1ccc(O)nn1	1.344
methylthio	CSc1ccc(O)nn1	1.347